Geometry, computed (gas phase, Å, at the energy minimum)

O=S(=O)(N[C@@H]1CC[C@H](S)[C@@H]1S)c1ccno1, C8H12N2O3S3:

Rotational constants (GHz): 0.604, 0.295, 0.244

28
O=S(=O)(N[C@@H]1CC[C@H](S)[C@@H]1S)c1ccno1 C8H12N2O3S3
O 0.807 -0.841 -2.546
S -2.872 2.334 0.658
H -1.032 -1.670 2.284
H -3.642 1.330 0.220
H -2.725 -0.085 2.295
H 0.039 -0.634 3.210
C 2.319 0.735 -2.131
C -1.750 0.389 2.402
H 3.116 1.287 -1.670
S 2.158 -1.460 -0.331
C 1.550 1.040 -3.286
H -1.607 -0.837 -1.751
H 0.972 0.339 1.271
N 0.776 -1.551 0.498
H -1.766 0.957 3.329
O 2.443 -2.769 -0.800
H -0.421 0.904 -0.673
C -0.621 -0.663 2.346
H 1.615 1.894 -3.939
C 0.161 -0.358 1.055
C -0.864 0.365 0.161
S -2.093 -0.810 -0.506
O 3.086 -0.687 0.419
N 0.650 0.125 -3.540
H 0.124 -2.219 0.100
C 1.798 -0.449 -1.730
C -1.496 1.303 1.195
H -0.724 2.032 1.459

O=S(=O)(N[C@@H]1CC[C@H](S)[C@H]1S)c1ccno1, C8H12N2O3S3:

Rotational constants (GHz): 0.529, 0.333, 0.300

28
O=S(=O)(N[C@@H]1CC[C@H](S)[C@H]1S)c1ccno1 C8H12N2O3S3
H -3.383 1.314 0.580
N 0.488 0.088 1.568
H 0.770 -3.024 1.036
H -0.068 0.570 -0.954
C 1.495 -0.887 -1.414
H -0.846 -1.321 0.910
C 0.139 -0.967 0.616
O -0.483 2.750 0.170
O 0.028 1.964 3.055
H 1.362 0.569 1.385
S -0.644 1.042 2.210
C -2.532 1.889 0.266
N -1.179 3.267 -0.923
C -1.312 1.941 0.851
H 1.222 -3.007 -1.313
H -3.103 3.024 -1.601
H -1.037 -2.516 -1.406
O -1.723 0.228 2.651
C -2.381 2.756 -0.848
S 2.792 0.268 -0.844
H 2.240 1.384 -1.335
C 0.123 -0.497 -0.862
H 1.981 -1.805 1.366
C 1.199 -2.095 0.668
H 1.510 -0.927 -2.499
C 1.760 -2.241 -0.755
H 2.814 -2.512 -0.766
S -1.234 -1.255 -1.811

COC(=O)[C@H]1C=C[C@@H](Cc2ccccc2)C=C1, C15H16O2:

Rotational constants (GHz): 0.580, 0.555, 0.381

33
COC(=O)[C@H]1C=C[C@@H](Cc2ccccc2)C=C1 C15H16O2
O 1.642 2.127 -0.777
C 0.459 2.027 -0.575
H 2.744 -1.218 -1.539
H 2.084 -1.300 0.830
H -1.097 -0.546 3.446
C -1.518 1.382 0.868
H 1.726 2.059 1.924
C -0.899 -2.028 -0.582
C 0.545 0.442 2.550
C -1.749 0.305 1.617
H -1.265 -2.194 -2.688
C 0.784 -1.702 -2.272
H -1.924 -2.254 -0.314
C 0.032 -1.782 0.428
C -0.530 -1.992 -1.921
H -2.312 1.807 0.270
H 0.806 1.114 -2.980
H 1.293 0.099 3.256
O -0.454 1.928 -1.550
C -0.701 -0.380 2.438
C -0.181 2.061 0.808
C 1.722 -1.450 -1.276
C -0.391 -1.793 1.871
H -1.285 -2.410 1.981
H -0.751 1.789 -3.537
C 1.347 -1.494 0.063
H -0.329 3.133 0.995
C 0.094 1.928 -2.873
H 0.389 -2.244 2.488
H 0.593 2.873 -3.074
C 0.789 1.529 1.822
H 1.077 -1.679 -3.313
H -2.738 -0.138 1.615

COC(=O)[C@H]1C=C[C@H](Cc2ccccc2)C=C1, C15H16O2:

Rotational constants (GHz): 0.733, 0.330, 0.283

33
COC(=O)[C@H]1C=C[C@H](Cc2ccccc2)C=C1 C15H16O2
C 0.866 1.437 -1.274
O 2.922 -1.403 0.979
H -0.823 2.884 1.362
H 1.157 1.660 -2.294
H -0.071 3.309 -0.938
H 4.475 -2.682 1.073
C -2.604 -2.245 -0.567
C 1.456 0.431 -0.632
H -1.077 -0.279 -2.865
H -3.000 0.836 0.786
C -1.610 1.880 -1.306
H 4.808 -1.078 1.785
H 0.272 1.086 2.553
H -3.542 -1.527 1.226
C -0.237 2.259 -0.680
C -2.998 -1.259 0.332
O 2.650 0.102 2.619
C 1.076 0.048 0.775
C 0.321 1.139 1.475
H -2.839 -3.282 -0.373
C -2.694 0.075 0.081
H 3.800 -2.237 2.666
H -1.614 -2.646 -2.429
C -1.916 -1.887 -1.721
C 4.078 -1.876 1.679
C -0.268 2.132 0.813
H -2.370 2.542 -0.888
C -1.615 -0.552 -1.967
H 2.220 -0.163 -1.115
H -1.562 2.076 -2.379
C -1.993 0.446 -1.068
C 2.290 -0.379 1.577
H 0.442 -0.848 0.714